# Calculated geometry (gas phase, Å, at the energy minimum)

16
C5H7ClO3
O 2.6205 -1.1608 1.0350
H -3.1784 0.0386 -1.9365
H -0.0754 0.5976 1.9201
C 0.2862 -0.2126 0.0239
O -1.8251 0.9092 0.1014
H -2.2624 0.1538 -3.4661
H 0.9365 -0.7694 -0.6325
H 3.4107 -1.4701 1.4834
C -0.9904 0.3008 -0.5211
O -1.1062 -0.0011 -1.8237
H 1.6473 -1.0072 2.8423
H -2.3692 1.5544 -2.3623
Cl 2.7626 1.0120 2.5393
C -2.3132 0.4713 -2.4314
C 0.5999 0.0286 1.2952
C 1.8564 -0.4450 1.9330

Structure: COC(=O)/C=C/[C@@H](O)Cl

16
C5H7ClO3
H -2.8212 0.2316 -0.7252
O 0.7293 0.7387 1.7437
H 2.7406 1.0696 1.3518
H -2.0265 -0.4349 -2.8140
H 2.3669 -0.4758 2.1350
C -1.7553 0.0422 -0.7591
H -1.5720 0.9351 1.1123
H 2.2204 1.0455 3.0614
C 2.1124 0.5792 2.0899
O -0.0741 -0.4588 -2.4800
C 0.3890 0.2344 0.5574
O 1.1911 -0.3212 -0.1668
C -1.3303 -0.6643 -2.0142
Cl -1.6689 -2.4445 -1.6697
H 0.5480 -0.5161 -1.7298
C -1.0494 0.4396 0.3074

Structure: COC(=O)/C=C\[C@@H](O)Cl

17
C5H5N3O4
H -0.4551 0.2221 2.3383
O -1.1585 1.0330 -1.4740
N 0.1215 -0.2037 1.6312
C -1.1058 0.9107 -0.1596
H 1.5144 -1.4085 2.7466
C 1.1606 -1.0607 1.7955
H -3.1654 1.5419 -1.6345
N 0.8455 -0.6641 -0.4177
C -0.0328 0.0062 0.2934
C 1.5767 -1.3185 0.5123
O 3.2510 -2.7225 1.1063
H -2.0409 2.9110 -1.5507
N 2.6735 -2.1890 0.1634
O 2.9456 -2.3317 -1.0126
C -2.1923 1.9106 -1.9461
O -1.8362 1.4606 0.6329
H -2.1018 1.9025 -3.0248

Structure: COC(=O)c1nc([N+](=O)[O-])c[nH]1

18
C7H9ClS
H 0.3527 1.5445 -0.8775
C -1.6087 1.1147 -0.0737
H -0.8528 0.3936 1.8081
H -0.8294 2.8497 -1.0995
C -0.0495 -0.8359 0.2981
S -0.3033 -1.9733 -0.9707
H 1.6520 -0.1115 1.3941
Cl 0.1545 2.8966 1.0235
C -1.1760 -0.0232 0.8544
C 1.3634 -2.3632 -1.0553
H 3.1566 -1.7458 -0.0311
C 1.2764 -0.7724 0.6267
H -2.4241 1.6706 0.3904
C 2.0884 -1.6495 -0.1465
C -0.4881 2.0669 -0.4297
H 1.7133 -3.0998 -1.7579
H -2.0383 -0.6594 1.0575
H -1.9871 0.6975 -1.0109

Structure: ClCCCc1cccs1

25
C8H13NO3
H -2.4940 -1.2749 -1.0010
H -0.8991 0.3033 0.2416
H 0.3006 -0.1870 -1.8938
C -1.7731 -2.2585 1.0007
O 0.4990 -0.6751 1.4209
H -2.5990 -0.5182 1.7033
H -0.1345 -2.5732 -0.3459
C 0.8294 -0.1500 -0.9431
C -0.8813 -1.8022 -0.1444
C 1.3870 2.3381 -1.5202
C 2.1468 3.3200 -0.8019
H 3.1916 3.0250 1.1491
N -2.8813 -1.3073 1.1373
C -0.1533 -0.4989 0.1718
O 2.1669 1.4104 0.3499
H 0.8772 2.4620 -2.4590
C 2.5913 2.7070 0.3178
H 1.6124 -0.9127 -0.9572
C 1.4279 1.1986 -0.7868
H -3.6652 -1.7367 1.6058
H 1.1423 0.0320 1.5214
H -2.1923 -3.2261 0.7280
O -1.6554 -1.6383 -1.3168
H -1.1798 -2.3771 1.9074
H 2.3358 4.3398 -1.0850

Structure: NC[C@@H](O)[C@@H](O)Cc1ccco1

25
C8H13NO3
C -2.1022 0.3907 -1.8512
N 2.1470 0.2155 2.5789
H 0.8934 -1.2618 0.0684
H 2.4023 -0.2838 3.4195
C -2.5590 -1.7851 -1.7482
H 2.7437 -0.0171 0.7058
O -1.2121 -1.6387 -1.6134
O 0.7189 1.9890 0.8226
C 0.6999 0.1154 2.3427
C 1.0342 -0.1978 -0.1493
C -0.9467 -0.3004 -1.6822
H 1.0938 -0.4111 -2.2656
H -4.2088 -0.4022 -2.0261
H 2.3857 1.1867 2.7366
C 0.4715 0.1044 -1.5332
H 0.1147 0.6794 3.0738
H 0.5503 1.1744 -1.7225
C 0.3552 0.6220 0.9499
H 0.4103 -0.9336 2.4166
H 1.5888 1.9862 0.4048
H -2.1880 1.4599 -1.9308
C -3.1562 -0.5799 -1.8972
H -2.9266 -2.7939 -1.7211
O 2.4175 0.1221 -0.1992
H -0.7275 0.5597 0.8206

Structure: NC[C@@H](O)[C@H](O)Cc1ccco1